## Computed bonds broken and formed (gas phase, 298.15 K, bond dissociation enthalpies in kcal/mol, from a machine-learned potential, ±0.5 kcal/mol)

O=[N+]([O-])c1cnn[nH]1 + ClCl -> O=[N+]([O-])c1[nH]nnc1Cl + Cl
Broken: C-H in O=[N+]([O-])c1cnn[nH]1 121.7, Cl-Cl in ClCl 57.8
Formed: C-Cl in O=[N+]([O-])c1[nH]nnc1Cl 99.9, H-Cl in Cl 103.0
ΔH = 179.5 - 202.9 = -23.4 kcal/mol

O=[N+]([O-])c1nc(F)no1 + N -> N[N+](=O)[O-] + Fc1ncon1
Broken: N-C in O=[N+]([O-])c1nc(F)no1 63.9, N-H in N 107.2
Formed: N-N in N[N+](=O)[O-] 51.5, C-H in Fc1ncon1 119.9
ΔH = 171.1 - 171.4 = -0.3 kcal/mol